# Vibrations (computed, gas phase, harmonic)

## N[C@@H]1CCS[C@H](/C=N\O)C1, C6H12N2OS

Vibrational wavenumbers, cm⁻¹: 44, 86, 147, 160, 228, 258, 268, 329, 332, 364, 404, 438, 457, 533, 592, 643, 703, 777, 830, 858, 882, 906, 918, 950, 1011, 1025, 1070, 1077, 1110, 1132, 1136, 1205, 1237, 1252, 1284, 1303, 1328, 1336, 1341, 1352, 1391, 1413, 1433, 1474, 1478, 1492, 1656, 1704, 2940, 3021, 3030, 3042, 3066, 3085, 3089, 3110, 3173, 3495, 3582, 3845
Zero-point energy: 117.0 kcal/mol
Entropy at 298.15 K (vibrations below 60 cm^-1 counted as 60): 418.6 J/(mol K)
Rotational constants (GHz): 1.576, 0.831, 0.596

## N[C@@H]1CCS[C@H](CCO)[C@@H](CCCO)C1, C11H23NO2S

Vibrational wavenumbers, cm⁻¹: 42, 56, 100, 108, 120, 134, 151, 164, 186, 198, 243, 249, 263, 280, 305, 311, 327, 332, 371, 406, 447, 475, 495, 512, 529, 555, 622, 694, 707, 765, 806, 825, 849, 862, 901, 911, 920, 930, 963, 983, 998, 1027, 1051, 1062, 1082, 1090, 1093, 1105, 1123, 1128, 1133, 1174, 1199, 1216, 1221, 1230, 1252, 1256, 1286, 1292, 1300, 1319, 1321, 1346, 1356, 1360, 1369, 1387, 1393, 1400, 1402, 1412, 1419, 1430, 1439, 1441, 1470, 1482, 1485, 1487, 1492, 1499, 1519, 1523, 1656, 3004, 3008, 3019, 3020, 3022, 3026, 3028, 3042, 3057, 3059, 3061, 3064, 3066, 3070, 3077, 3080, 3083, 3116, 3127, 3482, 3569, 3756, 3844
Zero-point energy: 215.2 kcal/mol
Entropy at 298.15 K (vibrations below 60 cm^-1 counted as 60): 536.7 J/(mol K)
Rotational constants (GHz): 0.701, 0.385, 0.306

## N[C@@H]1CCS[C@@H](NC[C@@H]2Cc3nccc(O)c3[C@H](C(=O)O)C2)C1, C16H23N3O3S

Vibrational wavenumbers, cm⁻¹: 14, 21, 39, 50, 57, 71, 94, 96, 132, 156, 190, 200, 215, 231, 255, 260, 265, 303, 313, 334, 360, 379, 392, 413, 437, 449, 477, 480, 504, 519, 550, 565, 597, 611, 634, 652, 667, 670, 684, 698, 702, 757, 762, 815, 818, 843, 855, 865, 887, 895, 914, 924, 948, 951, 959, 987, 990, 1022, 1058, 1066, 1080, 1084, 1092, 1101, 1116, 1131, 1144, 1168, 1172, 1177, 1192, 1194, 1218, 1234, 1236, 1250, 1262, 1265, 1294, 1298, 1306, 1316, 1320, 1327, 1338, 1349, 1375, 1379, 1387, 1391, 1392, 1400, 1408, 1416, 1423, 1427, 1467, 1471, 1473, 1482, 1483, 1494, 1505, 1506, 1516, 1622, 1646, 1656, 1770, 2938, 2975, 2989, 2993, 3014, 3020, 3035, 3038, 3046, 3063, 3077, 3082, 3084, 3097, 3102, 3120, 3175, 3216, 3495, 3522, 3581, 3606, 3757
Zero-point energy: 244.2 kcal/mol
Entropy at 298.15 K (vibrations below 60 cm^-1 counted as 60): 636.1 J/(mol K)
Rotational constants (GHz): 0.520, 0.093, 0.084

## N[C@@H]1CCS[C@@H](NC[C@H]2Cc3nccc(O)c3[C@H](C(=O)O)C2)C1, C16H23N3O3S

Vibrational wavenumbers, cm⁻¹: 20, 27, 34, 43, 71, 86, 97, 113, 125, 166, 197, 221, 237, 239, 262, 271, 298, 313, 326, 332, 334, 378, 389, 423, 430, 453, 464, 495, 505, 514, 531, 562, 595, 615, 625, 635, 655, 688, 700, 706, 709, 745, 759, 795, 796, 842, 850, 855, 868, 874, 894, 906, 932, 942, 978, 988, 1010, 1029, 1051, 1059, 1061, 1074, 1096, 1107, 1124, 1130, 1150, 1164, 1171, 1185, 1189, 1196, 1220, 1222, 1240, 1257, 1264, 1276, 1286, 1292, 1304, 1318, 1332, 1334, 1336, 1344, 1351, 1357, 1375, 1389, 1391, 1398, 1408, 1414, 1421, 1434, 1470, 1471, 1477, 1484, 1486, 1492, 1500, 1504, 1508, 1622, 1646, 1659, 1769, 2990, 3001, 3007, 3014, 3024, 3024, 3035, 3038, 3053, 3066, 3067, 3089, 3091, 3097, 3099, 3103, 3172, 3217, 3482, 3554, 3564, 3570, 3751
Zero-point energy: 244.3 kcal/mol
Entropy at 298.15 K (vibrations below 60 cm^-1 counted as 60): 628.1 J/(mol K)
Rotational constants (GHz): 0.485, 0.104, 0.096

## N[C@@H]1CCS[C@H](NC[C@@H]2Cc3nccc(O)c3[C@H](C(=O)O)C2)C1, C16H23N3O3S

Vibrational wavenumbers, cm⁻¹: 15, 23, 33, 57, 77, 81, 92, 106, 128, 138, 159, 194, 223, 231, 238, 243, 254, 308, 316, 325, 339, 350, 364, 385, 407, 422, 444, 458, 486, 504, 527, 532, 553, 579, 599, 614, 641, 674, 699, 716, 740, 764, 788, 793, 821, 828, 835, 874, 882, 896, 902, 926, 940, 950, 974, 997, 1023, 1026, 1028, 1041, 1062, 1086, 1102, 1103, 1123, 1134, 1141, 1156, 1162, 1163, 1190, 1192, 1199, 1225, 1239, 1248, 1261, 1268, 1284, 1290, 1297, 1303, 1312, 1328, 1333, 1336, 1350, 1360, 1363, 1375, 1377, 1388, 1396, 1399, 1416, 1430, 1472, 1472, 1476, 1483, 1489, 1496, 1507, 1508, 1516, 1628, 1656, 1658, 1813, 2969, 3003, 3009, 3009, 3022, 3028, 3029, 3039, 3042, 3053, 3057, 3060, 3084, 3085, 3092, 3107, 3169, 3188, 3484, 3505, 3570, 3772, 3838
Zero-point energy: 243.5 kcal/mol
Entropy at 298.15 K (vibrations below 60 cm^-1 counted as 60): 641.1 J/(mol K)
Rotational constants (GHz): 0.505, 0.096, 0.090